Calculated bond strengths (isolated molecules, 298.15 K, from a machine-learned potential, ±0.02 eV):

CC(=O)C1CCN=N1

bond: radicals formed; bond dissociation enthalpy (eV)
C-C: methyl radical ([CH3]) + O=[C]C1CCN=N1; 3.777
C-C: acetyl radical (C[C]=O) + [CH]1CCN=N1; 2.998
C-H: [CH2]C(=O)C1CCN=N1 + hydrogen atom ([H]); 4.175
C-H: CC(=O)[C]1CCN=N1 + hydrogen atom ([H]); 3.504
C-H: CC(=O)C1[CH]CN=N1 + hydrogen atom ([H]); 4.314
C-H: CC(=O)C1C[CH]N=N1 + hydrogen atom ([H]); 3.698

C=CC(C)NC=CCO

C-C: vinyl radical ([CH]=C) + C[CH]NC=CCO; 3.962
C-C: C=C[CH]NC=CCO + methyl radical ([CH3]); 3.001
C-N: C=C[CH]C + [NH]C=CCO; 2.471
C-N: C=CC(C)[NH] + [CH]=CCO; 4.379
C-C: [CH]=CNC(C)C=C + [CH2]O; 4.321
C-O: [CH2]C=CNC(C)C=C + hydroxyl radical ([OH]); 3.341
C-H: [CH]=CC(C)NC=CCO + hydrogen atom ([H]); 4.832
C-H: C=[C]C(C)NC=CCO + hydrogen atom ([H]); 4.671
C-H: C=C[C](C)NC=CCO + hydrogen atom ([H]); 3.384
C-H: [CH2]C(C=C)NC=CCO + hydrogen atom ([H]); 4.458
N-H: C=CC(C)[N]C=CCO + hydrogen atom ([H]); 3.737
C-H: C=CC(C)N[C]=CCO + hydrogen atom ([H]); 4.651
C-H: C=CC(C)NC=[C]CO + hydrogen atom ([H]); 4.806
C-H: C=CC(C)NC=C[CH]O + hydrogen atom ([H]); 3.428
O-H: C=CC(C)NC=CC[O] + hydrogen atom ([H]); 4.480

CSc1ccc2nc(OC(C)=O)[nH]c2c1

C-S: methyl radical ([CH3]) + CC(=O)Oc1nc2ccc([S])cc2[nH]1; 2.816
C-S: C[S] + CC(=O)Oc1nc2cc[c]cc2[nH]1; 3.741
C-O: CSc1ccc2n[c][nH]c2c1 + CC([O])=O; 4.621
C-O: CSc1ccc2nc([O])[nH]c2c1 + acetyl radical (C[C]=O); 2.750
C-C: CSc1ccc2nc(O[C]=O)[nH]c2c1 + methyl radical ([CH3]); 4.176
C-H: [CH2]Sc1ccc2nc(OC(C)=O)[nH]c2c1 + hydrogen atom ([H]); 4.050
C-H: CSc1[c]cc2nc(OC(C)=O)[nH]c2c1 + hydrogen atom ([H]); 4.884
C-H: CSc1c[c]c2nc(OC(C)=O)[nH]c2c1 + hydrogen atom ([H]); 4.967
C-H: [CH2]C(=O)Oc1nc2ccc(SC)cc2[nH]1 + hydrogen atom ([H]); 4.264
N-H: CSc1ccc2c(c1)[N]C(OC(C)=O)=N2 + hydrogen atom ([H]); 4.065
C-H: CSc1[c]c2[nH]c(OC(C)=O)nc2cc1 + hydrogen atom ([H]); 4.916

SC=Cc1ccccn1

C-S: sulfanyl radical ([SH]) + [CH]=Cc1ccccn1; 3.925
C-C: [CH]=CS + [c]1ccccn1; 5.011
S-H: [S]C=Cc1ccccn1 + hydrogen atom ([H]); 3.482
C-H: S[C]=Cc1ccccn1 + hydrogen atom ([H]); 4.644
C-H: SC=[C]c1ccccn1 + hydrogen atom ([H]); 4.740
C-H: SC=Cc1[c]cccn1 + hydrogen atom ([H]); 4.910
C-H: SC=Cc1c[c]ccn1 + hydrogen atom ([H]); 4.857
C-H: SC=Cc1cc[c]cn1 + hydrogen atom ([H]); 4.941
C-H: SC=Cc1ccc[c]n1 + hydrogen atom ([H]); 4.658